Computed bonds broken and formed (gas phase, 298.15 K, bond dissociation enthalpies in kcal/mol, machine-learned potential, ±0.5 kcal/mol)

C=CN(C)CC1CCC1 + Cl → C=CN(C)CC1CCC1Cl + [H][H]: ΔH 11.4 kcal/mol
  broken: C-H in C=CN(C)CC1CCC1 100.1, Cl-H in Cl 103.0
  formed: C-Cl in C=CN(C)CC1CCC1Cl 87.6, H-H in [H][H] 104.1